Isomers (computed, gas phase, 298.15 K)

**C11H10F2N2O (±0.7 kcal/mol)**

{"isomer": "Cc1cc(NOC(F)F)c2cccnc2c1", "delta_h_relative_to_the_lowest_isomer_listed_kcal_per_mol": 10.8}
{"isomer": "FC(F)c1cccc(COc2cc[nH]n2)c1", "delta_h_relative_to_the_lowest_isomer_listed_kcal_per_mol": 3.7}
{"isomer": "COc1ccc(-c2cc(C(F)F)n[nH]2)cc1", "delta_h_relative_to_the_lowest_isomer_listed_kcal_per_mol": 0.2}
{"isomer": "FC(F)CCOc1nncc2ccccc12", "delta_h_relative_to_the_lowest_isomer_listed_kcal_per_mol": 0.0}

**C5H6O2S (±0.18 kcal/mol)**

{"isomer": "C[S@](=O)C1=C[C@H]1C=O", "delta_h_relative_to_the_lowest_isomer_listed_kcal_per_mol": 0.2}
{"isomer": "C[S@](=O)C1=C[C@@H]1C=O", "delta_h_relative_to_the_lowest_isomer_listed_kcal_per_mol": 0.0}

**C12H13F3N2O3S2 (±0.3 kcal/mol)**

{"isomer": "O=S(=O)(N[C@H]1COC[C@H]1C(F)(F)F)c1nccc2c1SCC2", "delta_h_relative_to_the_lowest_isomer_listed_kcal_per_mol": 3.7}
{"isomer": "O=S(=O)(N[C@H]1COC[C@@H]1C(F)(F)F)c1nccc2c1SCC2", "delta_h_relative_to_the_lowest_isomer_listed_kcal_per_mol": 0.0}

**C15H15NO2 (±0.3 kcal/mol)**

{"isomer": "Nc1ccc([C@H]2CC[C@H](c3ccco3)C2=O)cc1", "delta_h_relative_to_the_lowest_isomer_listed_kcal_per_mol": 0.2}
{"isomer": "Nc1ccc([C@H]2CC[C@@H](c3ccco3)C2=O)cc1", "delta_h_relative_to_the_lowest_isomer_listed_kcal_per_mol": 0.0}

**C7H11NO (±0.19 kcal/mol)**

{"isomer": "C#CC[C@H](N)C[C@@H]1CO1", "delta_h_relative_to_the_lowest_isomer_listed_kcal_per_mol": 0.1}
{"isomer": "C#CC[C@H](N)C[C@H]1CO1", "delta_h_relative_to_the_lowest_isomer_listed_kcal_per_mol": 0.0}

**C4H8N2O2 (±0.18 kcal/mol)**

{"isomer": "COC/N=C\\C(N)=O", "delta_h_relative_to_the_lowest_isomer_listed_kcal_per_mol": 6.9}
{"isomer": "COC/N=C/C(N)=O", "delta_h_relative_to_the_lowest_isomer_listed_kcal_per_mol": 0.0}